Computed electron affinities of radicals (gas phase, 298.15 K, machine-learned potential, ±0.5 kcal/mol)

{"radical": "CSC1CCCC1C[NH]", "anion": "CSC1CCCC1C[NH-]", "electron_affinity_kcal_per_mol": 21.7}
{"radical": "CSC1CCCC1[NH]", "anion": "CSC1CCCC1[NH-]", "electron_affinity_kcal_per_mol": 26.9}
{"radical": "CSC1CCCC1C[O]", "anion": "CSC1CCCC1C[O-]", "electron_affinity_kcal_per_mol": 52.1}
{"radical": "CSC1CCCC1[S]", "anion": "CSC1CCCC1[S-]", "electron_affinity_kcal_per_mol": 52.7}